Enthalpies of isomers of C3H6ClP (calculated, gas phase, 298.15 K, machine-learned potential, ±0.15 kcal/mol)

isomer	ΔH relative to the lowest isomer listed (kcal/mol)
P/C=C\CCl	0.5
P/C=C/CCl	0.0